**Acidities (calculated, gas phase, 298.15 K, ±2 kJ/mol)**

CS(=O)(=O)c1cccc2ccc(C(F)(F)F)cc12:

ion formed	atom	deprotonation enthalpy (kJ/mol)
[CH2-]S(=O)(=O)c1cccc2ccc(C(F)(F)F)cc12	C	1490.5

CC(=O)Oc1cc(C(F)F)no1:

ion formed	atom	deprotonation enthalpy (kJ/mol)
[CH2-]C(=O)Oc1cc(C(F)F)no1	C	1450.2

O=CC1CC(C(F)(F)F)CO1:

ion formed	atom	deprotonation enthalpy (kJ/mol)
O=C[C-]1CC(C(F)(F)F)CO1	C	1500.7

CC(=O)C(C(=O)O)C(=O)O:

ion formed	atom	deprotonation enthalpy (kJ/mol)
CC(=O)[C-](C(=O)O)C(=O)O	C	1278.5
CC(=O)C(C(=O)[O-])C(=O)O	O	1310.9

CS(=O)(=O)C=CC[SiH3]:

ion formed	atom	deprotonation enthalpy (kJ/mol)
[CH2-]S(=O)(=O)C=CC[SiH3]	C	1525.9

CCN1CCC(CO)CC1:

ion formed	atom	deprotonation enthalpy (kJ/mol)
CCN1CCC(C[O-])CC1	O	1565.7